## Calculated reaction enthalpies from bond strengths (isolated molecules, 298.15 K, bond dissociation enthalpies in kcal/mol, ±0.5 kcal/mol)

O=C(CCO)C[N+](=O)[O-] + Cl → O=C(C[N+](=O)[O-])C(Cl)CO + [H][H]; broken C-H in O=C(CCO)C[N+](=O)[O-] 93.5, Cl-H in Cl 103.0; formed C-Cl in O=C(C[N+](=O)[O-])C(Cl)CO 73.2, H-H in [H][H] 104.1; ΔH 196.5 - 177.3 = 19.2 kcal/mol

CSC1COC(=O)C1CN + C → CSC + NCC1CCOC1=O; broken S-C in CSC1COC(=O)C1CN 72.9, C-H in C 104.7; formed S-C in CSC 72.8, C-H in NCC1CCOC1=O 99.9; ΔH 177.6 - 172.7 = 4.9 kcal/mol